Enthalpies of isomers (computed, isolated molecules, 298.15 K, machine-learned potential, ±0.18 kcal/mol):

**C4H9NOSi**

| isomer | enthalpy above the lowest of these (kcal/mol) |
| --- | --- |
| C[C@H]1NC(=O)[C@@H]1[SiH3] | 0.0 |
| C[C@H]1NC(=O)[C@H]1[SiH3] | 0.8 |

**C6H8N2O2**

| isomer | enthalpy above the lowest of these (kcal/mol) |
| --- | --- |
| N#C[C@H]1CCC[C@@H]1[N+](=O)[O-] | 0.0 |
| N#C[C@H]1CCC[C@H]1[N+](=O)[O-] | 2.0 |

**C4H4ClNO2**

| isomer | enthalpy above the lowest of these (kcal/mol) |
| --- | --- |
| O=[N+]([O-])/C=C/C=C/Cl | 0.0 |
| O=[N+]([O-])/C=C/C=C\Cl | 0.0 |
| O=[N+]([O-])/C=C\C=C/Cl | 1.7 |
| O=[N+]([O-])/C=C\C=C\Cl | 2.1 |